## Bond strengths (calculated, isolated molecules, 298.15 K, from a machine-learned potential, ±0.5 kcal/mol)

### O=C(O)C=CC(F)(F)F

| bond | radicals formed | bond dissociation enthalpy (kcal/mol) |
| --- | --- | --- |
| C-H | O=C(O)C=[C]C(F)(F)F + [H] | 115.5 |
| C-H | O=C(O)[C]=CC(F)(F)F + [H] | 114.4 |
| O-H | [O]C(=O)C=CC(F)(F)F + [H] | 111.1 |
| C-F | O=C(O)C=C[C](F)F + [F] | 110.4 |
| C-C | [CH]=CC(=O)O + F[C](F)F | 108.4 |
| C-O | O=[C]C=CC(F)(F)F + [OH] | 106.8 |
| C-C | O=[C]O + [CH]=CC(F)(F)F | 104.1 |

### C=C(O)CC(N)=O

| bond | radicals formed | bond dissociation enthalpy (kcal/mol) |
| --- | --- | --- |
| C-H | [CH]=C(O)CC(N)=O + [H] | 115.1 |
| N-H | C=C(O)CC([NH])=O + [H] | 114.4 |
| C-O | C=[C]CC(N)=O + [OH] | 111.6 |
| C-N | C=C(O)C[C]=O + [NH2] | 101.8 |
| C-C | C=[C]O + [CH2]C(N)=O | 100.5 |
| O-H | C=C([O])CC(N)=O + [H] | 85.6 |
| C-H | C=C(O)[CH]C(N)=O + [H] | 79.6 |
| C-C | [CH2]C(=C)O + N[C]=O | 77.1 |